## Geometry (calculated, gas phase, Å, at the energy minimum)

### C=C(CO/C=C/N)c1ccc(F)cc1, C11H12FNO

26
C11H12FNO
H -1.0922 -1.0433 4.5348
H 0.3621 2.0312 -5.1252
H -1.2739 2.2680 -2.0700
C -1.9592 -1.8038 2.7368
C -0.3891 1.6468 -2.0946
C 1.0910 0.4035 -0.7593
C 1.2937 -0.0063 0.6684
C 0.1483 -0.6092 1.3833
C -1.0033 -1.1157 3.4611
H 2.7137 -0.2341 2.2220
H 1.0875 0.6915 -3.2744
C 2.5018 0.1300 1.2272
C -1.9087 -1.8993 1.3592
H -1.1179 2.2545 -4.4545
H -0.8217 -1.3528 -0.3892
H -2.6820 -2.4343 0.8288
N -0.3319 1.6240 -4.5161
C 0.0450 -0.5185 2.7744
H 1.9876 0.9049 -1.1341
H 0.9117 -0.4750 -1.3919
C -0.8555 -1.2900 0.6890
H 3.3127 0.5950 0.6848
O -0.0254 1.2675 -0.8353
F -2.9778 -2.3849 3.3926
H 0.7833 0.0447 3.3273
C 0.2001 1.3055 -3.2450

Rotational constants (GHz): 1.276, 0.317, 0.266

### O=C(c1ncsn1)[C@@H](/C=N/O)CO, C6H7N3O3S

20
C6H7N3O3S
O 1.2319 -1.9800 -2.2322
H 0.5975 -2.2696 -2.8917
C -1.4351 -2.2801 1.9939
S -3.0471 -2.1074 1.4655
H 0.8125 2.1569 -1.5249
H 2.2833 2.0659 -0.5489
C 0.7118 0.7424 0.0855
O 0.8186 3.1694 0.2874
H -1.0926 -3.0749 2.6378
H 2.2785 -0.7721 -0.4834
C 1.1951 2.0671 -0.5058
C -1.4293 -0.5015 0.7611
O -1.4920 1.5923 -0.3252
N -0.6623 -1.3346 1.5282
C 1.2707 -0.4169 -0.6802
H -0.1309 3.2697 0.1760
N 0.5526 -0.9432 -1.5893
H 1.0551 0.6688 1.1206
C -0.8056 0.6980 0.1107
N -2.7127 -0.7502 0.6149

Rotational constants (GHz): 1.006, 0.497, 0.386

### OC[C@@H]1CSCS1, C4H8OS2

15
C4H8OS2
C -0.0105 -1.2250 0.3290
C -1.9925 0.3493 0.8562
H 2.1094 1.3201 -0.7011
H 0.0920 1.0800 -1.8796
C 1.5494 0.3908 -0.8379
S -1.3919 -1.2234 1.4830
C 0.7008 0.1206 0.4025
O 0.7851 0.4255 -2.0221
H 0.6641 -2.0327 0.6102
H 1.3348 0.1588 1.2878
H -2.5445 0.2102 -0.0699
H -2.6344 0.8050 1.6056
H -0.3712 -1.3972 -0.6843
S -0.5612 1.4357 0.5795
H 2.2705 -0.4179 -0.9589

Rotational constants (GHz): 3.021, 1.405, 1.136

### O=C(O)/C=C\[C@@H](O)Cl, C4H5ClO3

13
C4H5ClO3
C 0.3529 0.8819 -0.7312
O -1.9892 -1.8480 -0.5320
C -1.0444 -1.0739 0.0191
O 0.7645 0.9019 1.6919
H -1.1394 -0.0290 -1.8633
Cl 2.7597 0.1412 0.0864
H -2.2048 -2.5271 0.1202
H 0.3169 0.0356 1.6947
O -0.6253 -1.2854 1.1377
C 1.2506 1.1330 0.4469
H 1.6131 2.1549 0.4149
H 0.5672 1.5333 -1.5696
C -0.6218 -0.0183 -0.9158

Rotational constants (GHz): 3.190, 0.991, 0.949